**Electron affinities of radicals, computed (gas phase, 298.15 K, from a machine-learned potential, ±0.016 eV)**

| radical | anion | electron affinity (eV) |
| --- | --- | --- |
| [S]C1=CC1 | [S-]C1=CC1 | 2.390 |